Effects of one substituent (computed, gas phase, 298.15 K, from a machine-learned potential, ±0.5 kcal/mol)

Bond dissociation enthalpy:

substituent      molecule                             product                                      bond dissociation enthalpy (kcal/mol)
dimethylamino    CN(C)c1ccc(CN)cc1                    CN(C)c1c[c]c(CN)cc1 + [H]                    111.9
tert-butyl       CC(C)(C)c1ccc(CN)cc1                 CC(C)(C)c1c[c]c(CN)cc1 + [H]                 112.1
isopropyl        CC(C)c1ccc(CN)cc1                    CC(C)c1c[c]c(CN)cc1 + [H]                    112.2
amino            NCc1ccc(N)cc1                        NCc1[c]cc(N)cc1 + [H]                        112.2
benzyl           NCc1ccc(Cc2ccccc2)cc1                NCc1[c]cc(Cc2ccccc2)cc1 + [H]                112.2
cyclopropyl      NCc1ccc(C2CC2)cc1                    NCc1[c]cc(C2CC2)cc1 + [H]                    112.2
ethyl            CCc1ccc(CN)cc1                       CCc1c[c]c(CN)cc1 + [H]                       112.2
methylthio       CSc1ccc(CN)cc1                       CSc1c[c]c(CN)cc1 + [H]                       112.2
methoxy          COc1ccc(CN)cc1                       COc1c[c]c(CN)cc1 + [H]                       112.2
methyl           Cc1ccc(CN)cc1                        Cc1c[c]c(CN)cc1 + [H]                        112.3
4-methylphenyl   Cc1ccc(-c2ccc(CN)cc2)cc1             Cc1ccc(-c2c[c]c(CN)cc2)cc1 + [H]             112.3
vinyl            C=Cc1ccc(CN)cc1                      C=Cc1c[c]c(CN)cc1 + [H]                      112.3
aminomethyl      NCc1ccc(CN)cc1                       NCc1[c]cc(CN)cc1 + [H]                       112.3
hydroxymethyl    NCc1ccc(CO)cc1                       NCc1[c]cc(CO)cc1 + [H]                       112.3
4-methoxyphenyl  COc1ccc(-c2ccc(CN)cc2)cc1            COc1ccc(-c2c[c]c(CN)cc2)cc1 + [H]            112.3
phenyl           NCc1ccc(-c2ccccc2)cc1                NCc1[c]cc(-c2ccccc2)cc1 + [H]                112.4
H                NCc1ccccc1                           NCc1[c]cccc1 + [H]                           112.4
diazomethyl      [N-]=[N+]=Cc1ccc(CN)cc1              [N-]=[N+]=Cc1c[c]c(CN)cc1 + [H]              112.4
acetamido        CC(=O)Nc1ccc(CN)cc1                  CC(=O)Nc1c[c]c(CN)cc1 + [H]                  112.4
methylsulfinyl   CS(=O)c1ccc(CN)cc1                   CS(=O)c1c[c]c(CN)cc1 + [H]                   112.5
acetyl           CC(=O)c1ccc(CN)cc1                   CC(=O)c1c[c]c(CN)cc1 + [H]                   112.5
4-fluorophenyl   NCc1ccc(-c2ccc(F)cc2)cc1             NCc1[c]cc(-c2ccc(F)cc2)cc1 + [H]             112.5
hydroxy          NCc1ccc(O)cc1                        NCc1[c]cc(O)cc1 + [H]                        112.6
bromo            NCc1ccc(Br)cc1                       NCc1[c]cc(Br)cc1 + [H]                       112.6
carbamoyl        NCc1ccc(C(N)=O)cc1                   NCc1[c]cc(C(N)=O)cc1 + [H]                   112.7
chloro           NCc1ccc(Cl)cc1                       NCc1[c]cc(Cl)cc1 + [H]                       112.7
ethynyl          C#Cc1ccc(CN)cc1                      C#Cc1c[c]c(CN)cc1 + [H]                      112.7
4-nitrophenyl    NCc1ccc(-c2ccc([N+](=O)[O-])cc2)cc1  NCc1[c]cc(-c2ccc([N+](=O)[O-])cc2)cc1 + [H]  112.7
mercapto         NCc1ccc(S)cc1                        NCc1[c]cc(S)cc1 + [H]                        112.7
acetoxy          CC(=O)Oc1ccc(CN)cc1                  CC(=O)Oc1c[c]c(CN)cc1 + [H]                  112.7
fluoro           NCc1ccc(F)cc1                        NCc1[c]cc(F)cc1 + [H]                        112.8
methoxycarbonyl  COC(=O)c1ccc(CN)cc1                  COC(=O)c1c[c]c(CN)cc1 + [H]                  112.8
carboxy          NCc1ccc(C(=O)O)cc1                   NCc1[c]cc(C(=O)O)cc1 + [H]                   112.9
nitrosooxy       NCc1ccc(ON=O)cc1                     NCc1[c]cc(ON=O)cc1 + [H]                     112.9
formyl           NCc1ccc(C=O)cc1                      NCc1[c]cc(C=O)cc1 + [H]                      112.9
methylsulfonyl   CS(=O)(=O)c1ccc(CN)cc1               CS(=O)(=O)c1c[c]c(CN)cc1 + [H]               113.0
nitrooxy         NCc1ccc(O[N+](=O)[O-])cc1            NCc1[c]cc(O[N+](=O)[O-])cc1 + [H]            113.0
trifluoromethyl  NCc1ccc(C(F)(F)F)cc1                 NCc1[c]cc(C(F)(F)F)cc1 + [H]                 113.1
cyano            N#Cc1ccc(CN)cc1                      N#Cc1c[c]c(CN)cc1 + [H]                      113.6
nitro            NCc1ccc([N+](=O)[O-])cc1             NCc1[c]cc([N+](=O)[O-])cc1 + [H]             113.8

substituent      molecule                product                          bond dissociation enthalpy (kcal/mol)
acetamido        CC(=O)NCNCOC(C)=O       CC(=O)NCN[CH]OC(C)=O + [H]       95.5
acetyl           CC(=O)CNCOC(C)=O        CC(=O)CN[CH]OC(C)=O + [H]        95.8
hydroxymethyl    CC(=O)OCNCCO            CC(=O)O[CH]NCCO + [H]            96.3
methoxycarbonyl  COC(=O)CNCOC(C)=O       COC(=O)CN[CH]OC(C)=O + [H]       96.6
mercapto         CC(=O)OCNCS             CC(=O)O[CH]NCS + [H]             96.7
carbamoyl        CC(=O)OCNCC(N)=O        CC(=O)O[CH]NCC(N)=O + [H]        96.8
amino            CC(=O)OCNCN             CC(=O)O[CH]NCN + [H]             97.2
benzyl           CC(=O)OCNCCc1ccccc1     CC(=O)O[CH]NCCc1ccccc1 + [H]     97.2
vinyl            C=CCNCOC(C)=O           C=CCN[CH]OC(C)=O + [H]           97.3
cyclopropyl      CC(=O)OCNCC1CC1         CC(=O)O[CH]NCC1CC1 + [H]         97.5
nitro            CC(=O)OCNC[N+](=O)[O-]  CC(=O)O[CH]NC[N+](=O)[O-] + [H]  97.6
formyl           CC(=O)OCNCC=O           CC(=O)O[CH]NCC=O + [H]           97.8
H                CNCOC(C)=O              CN[CH]OC(C)=O + [H]              97.8
methyl           CCNCOC(C)=O             CCN[CH]OC(C)=O + [H]             97.9
ethyl            CCCNCOC(C)=O            CCCN[CH]OC(C)=O + [H]            97.9
tert-butyl       CC(=O)OCNCC(C)(C)C      CC(=O)O[CH]NCC(C)(C)C + [H]      97.9
aminomethyl      CC(=O)OCNCCN            CC(=O)O[CH]NCCN + [H]            98.0
hydroxy          CC(=O)OCNCO             CC(=O)O[CH]NCO + [H]             98.0
isopropyl        CC(=O)OCNCC(C)C         CC(=O)O[CH]NCC(C)C + [H]         98.0
ethynyl          C#CCNCOC(C)=O           C#CCN[CH]OC(C)=O + [H]           98.1
methoxy          COCNCOC(C)=O            COCN[CH]OC(C)=O + [H]            98.1
acetoxy          CC(=O)OCNCOC(C)=O       CC(=O)O[CH]NCOC(C)=O + [H]       98.2
methylthio       CSCNCOC(C)=O            CSCN[CH]OC(C)=O + [H]            98.2
trifluoromethyl  CC(=O)OCNCC(F)(F)F      CC(=O)O[CH]NCC(F)(F)F + [H]      98.4
dimethylamino    CC(=O)OCNCN(C)C         CC(=O)O[CH]NCN(C)C + [H]         98.5
carboxy          CC(=O)OCNCC(=O)O        CC(=O)O[CH]NCC(=O)O + [H]        98.6
bromo            CC(=O)OCNCBr            CC(=O)O[CH]NCBr + [H]            98.7
fluoro           CC(=O)OCNCF             CC(=O)O[CH]NCF + [H]             98.9
phenyl           CC(=O)OCNCc1ccccc1      CC(=O)O[CH]NCc1ccccc1 + [H]      99.0
chloro           CC(=O)OCNCCl            CC(=O)O[CH]NCCl + [H]            99.0
cyano            CC(=O)OCNCC#N           CC(=O)O[CH]NCC#N + [H]           99.1
methylsulfonyl   CC(=O)OCNCS(C)(=O)=O    CC(=O)O[CH]NCS(C)(=O)=O + [H]    100.6

Hydrogenation of the C=O bond with [H][H]:

substituent      molecule             product             reaction enthalpy (kcal/mol)
phenoxy          O=CCC(CF)COc1ccccc1  OCCC(CF)COc1ccccc1  -16.2
H                CC(CF)CC=O           CC(CF)CCO           -16.2
trifluoromethyl  O=CCC(CF)CC(F)(F)F   OCCC(CF)CC(F)(F)F   -15.6
difluoromethyl   O=CCC(CF)CC(F)F      OCCC(CF)CC(F)F      -15.4
chloromethyl     O=CCC(CF)CCCl        OCCC(CF)CCCl        -15.0
2-hydroxyethyl   O=CCC(CF)CCCO        OCCCC(CF)CCO        -13.9